# Conformers of Cc1nc(O[C@]2(Cl)CC[C@H]3OCCCS[C@@H]32)nc(O)c1Cl, computed (isolated molecules, atoms numbered as in the SMILES, hydrogens last, machine-learned potential, ±0.4 kJ/mol)

conformer	shape	ΔE (kJ/mol)
1	N3-C4-O5-C6 177°; C4-O5-C6-Cl7 65°; N17-C18-O19-H37 -2°	0.0
2	N3-C4-O5-C6 -3°; C4-O5-C6-Cl7 -64°; N17-C18-O19-H37 0°	0.7
3	N3-C4-O5-C6 178°; C4-O5-C6-Cl7 -63°; N17-C18-O19-H37 1°	3.5
4	N3-C4-O5-C6 175°; C4-O5-C6-Cl7 -62°; N17-C18-O19-H37 0°	3.5
5	N3-C4-O5-C6 -5°; C4-O5-C6-Cl7 -63°; N17-C18-O19-H37 0°	3.6